Reaction enthalpies from bond strengths (computed, gas phase, 298.15 K, bond dissociation enthalpies in kJ/mol, ±2 kJ/mol)

CS(=O)C(C)(N)C#N + CCl (chloromethane) -> C (methane) + CC(N)(C#N)S(=O)CCl
Broken: H-C in CS(=O)C(C)(N)C#N 419.2, C-Cl in CCl (chloromethane) 349.7
Formed: H-C in C (methane) 438.0, C-Cl in CC(N)(C#N)S(=O)CCl 322.9
ΔH = 768.9 - 760.9 = 8.0 kJ/mol